# Conformers of NC(=O)CC#C[C@H]1CO1, calculated (isolated molecules, atoms numbered as in the SMILES, hydrogens last, machine-learned potential, ±0.4 kJ/mol)

conformer	shape	ΔE (kJ/mol)
1	H10-N1-C2-O3 0°; N1-C2-C4-C5 0°	0.00
2	H10-N1-C2-O3 -178°; N1-C2-C4-C5 0°	0.35